Heats of reaction (computed, gas phase, 298.15 K, from a machine-learned potential, ±0.04 eV):

reaction	ΔH (eV)	Gibbs energy of reaction (eV)
N#Cc1ccc(-c2cc(=O)cco2)cc1 + nitric acid, O[N+](=O)[O-] -> N#Cc1ccc(-c2cc(=O)cc([N+](=O)[O-])o2)cc1 + water, O	-0.996	-0.936
N#Cc1ccc(-c2cc(=O)cco2)cc1 + methane, C -> hydrogen cyanide, C#N + Cc1ccc(-c2cc(=O)cco2)cc1	0.313	0.263
N#Cc1ccc(-c2cc(=O)cco2)cc1 + chlorine, ClCl -> N#Cc1ccc(-c2occc(=O)c2Cl)cc1 + hydrogen chloride, Cl	-1.049	-1.020
N#Cc1ccc(-c2cc(=O)cco2)cc1 + water, O -> NC(=O)c1ccc(-c2cc(=O)cco2)cc1	-0.796	-0.301